## Computed electron affinities of radicals (isolated molecules, 298.15 K, ±0.02 eV)

radical,anion,electron affinity (eV)
[C]#CC1CCN([N+](=O)[O-])CC1,[C-]#CC1CCN([N+](=O)[O-])CC1,3.427